Bond strengths (computed, gas phase, 298.15 K, some bonds left out, ±1.8 kJ/mol):

**CSCC(=O)Br**

bond: radicals formed | bond dissociation enthalpy (kJ/mol)
C-S: methyl radical ([CH3]) + O=C(Br)C[S] | 316
C-S: C[S] + [CH2]C(=O)Br | 282
C-Br: CSC[C]=O + bromine atom ([Br]) | 287
C-H: [CH2]SCC(=O)Br + hydrogen atom ([H]) | 398
C-H: CS[CH]C(=O)Br + hydrogen atom ([H]) | 347

**CC(CS)CCN**

C-C: methyl radical ([CH3]) + NCC[CH]CS | 365
C-C: C[CH]CCN + [CH2]S | 342
C-S: [CH2]C(C)CCN + sulfanyl radical ([SH]) | 316
C-C: C[CH]CS + [CH2]CN | 363
C-C: [CH2]C(C)CS + [CH2]N | 344
C-N: [CH2]CC(C)CS + amino radical ([NH2]) | 357
C-H: [CH2]C(CS)CCN + hydrogen atom ([H]) | 427
C-H: C[C](CS)CCN + hydrogen atom ([H]) | 398
C-H: CC([CH]S)CCN + hydrogen atom ([H]) | 395
S-H: CC(C[S])CCN + hydrogen atom ([H]) | 361
C-H: CC([CH]CN)CS + hydrogen atom ([H]) | 414
C-H: CC(CS)C[CH]N + hydrogen atom ([H]) | 382
N-H: CC(CS)CC[NH] + hydrogen atom ([H]) | 419

**O=CC1CCN=N1**

C-C: formyl radical ([CH]=O) + [CH]1CCN=N1 | 285
C-H: O=[C]C1CCN=N1 + hydrogen atom ([H]) | 380
C-H: O=C[C]1CCN=N1 + hydrogen atom ([H]) | 335
C-H: O=CC1[CH]CN=N1 + hydrogen atom ([H]) | 416
C-H: O=CC1C[CH]N=N1 + hydrogen atom ([H]) | 358

**CC(=O)C(C)=S**

C-C: acetyl radical (C[C]=O) + C[C]=S | 317
C-C: CC(=O)[C]=S + methyl radical ([CH3]) | 343
C-H: [CH2]C(=O)C(C)=S + hydrogen atom ([H]) | 399
C-H: [CH2]C(=S)C(C)=O + hydrogen atom ([H]) | 348

**CC1COC(F)C1**

C-C: methyl radical ([CH3]) + FC1C[CH]CO1 | 370
C-F: CC1C[CH]OC1 + fluorine atom ([F]) | 493
C-H: [CH2]C1COC(F)C1 + hydrogen atom ([H]) | 425
C-H: C[C]1COC(F)C1 + hydrogen atom ([H]) | 405
C-H: CC1[CH]OC(F)C1 + hydrogen atom ([H]) | 401
C-H: CC1CO[C](F)C1 + hydrogen atom ([H]) | 419
C-H: CC1[CH]C(F)OC1 + hydrogen atom ([H]) | 418

**C=CC=C[N+](=O)[O-]**

C-C: vinyl radical ([CH]=C) + [CH]=C[N+](=O)[O-] | 499
C-H: [CH]=CC=C[N+](=O)[O-] + hydrogen atom ([H]) | 470
C-H: C=[C]C=C[N+](=O)[O-] + hydrogen atom ([H]) | 416
C-H: C=C[C]=C[N+](=O)[O-] + hydrogen atom ([H]) | 437
C-H: C=CC=[C][N+](=O)[O-] + hydrogen atom ([H]) | 490
C-N: [CH]=CC=C + O=[N+][O-] | 303